## Bonds broken and formed (calculated, gas phase, 298.15 K, bond dissociation enthalpies in kJ/mol, machine-learned potential, ±2 kJ/mol)

CC(=O)NCC(=O)N(C)CC(C)(C)C + methane, C -> CN(C)CC(C)(C)C + CC(=O)NCC=O; broken N-C in CC(=O)NCC(=O)N(C)CC(C)(C)C 390, C-H in methane, C 438; formed N-C in CN(C)CC(C)(C)C 316, C-H in CC(=O)NCC=O 382; ΔH 828 - 698 = 130 kJ/mol

CC(=O)NCC(=O)N(C)CC(N)=O + hydrogen, [H][H] -> CNC(=O)CNC(C)=O + acetamide, CC(N)=O; broken N-C in CC(=O)NCC(=O)N(C)CC(N)=O 374, H-H in hydrogen, [H][H] 435; formed N-H in CNC(=O)CNC(C)=O 454, C-H in acetamide, CC(N)=O 412; ΔH 809 - 866 = -57 kJ/mol